**Tautomeric equilibria, calculated (gas phase, 298.15 K, ±0.6 kcal/mol)**

tautomer A: tautomer B; ΔH (A to B) (kcal/mol); ΔG (A to B) (kcal/mol)
CC(=O)NC1CC(C(C)C)C(=O)O1: CC(=O)NC1CC(C(C)C)=C(O)O1; 23.5; 22.2
CC(=O)NC1CC(C(C)C)C(=O)O1: CC(O)=NC1CC(C(C)C)C(=O)O1; 9.6; 10.0
CC(=O)NC1CC(C(C)C)C(=O)O1: CC(O)=NC1CC(C(C)C)=C(O)O1; 34.7; 34.5
CC(=O)NC1CC(C(C)C)C(=O)O1: C=C(O)NC1CC(C(C)C)C(=O)O1; 25.6; 25.8
CC(=O)NC1CC(C(F)(F)F)C(=O)O1: C=C(O)NC1CC(C(F)(F)F)=C(O)O1; 44.4; 44.4
CC(=O)NC1CC(C(F)(F)F)C(=O)O1: C=C(O)NC1CC(C(F)(F)F)C(=O)O1; 25.0; 25.2
CC(=O)NC1CC(C(F)(F)F)C(=O)O1: CC(O)=NC1CC(C(F)(F)F)=C(O)O1; 31.6; 31.8
CC(=O)NC1CC(C(F)(F)F)C(=O)O1: CC(=O)NC1CC(C(F)(F)F)=C(O)O1; 21.5; 20.8
CC(=O)NC1CC(C(F)(F)F)OC1=O: C=C(O)NC1=C(O)OC(C(F)(F)F)C1; 46.5; 47.5
CC(=O)NC1CC(C(F)(F)F)OC1=O: CC(O)=NC1CC(C(F)(F)F)OC1=O; 10.8; 12.0
CC(=O)NC1CC(C(F)(F)F)OC1=O: C=C(O)NC1CC(C(F)(F)F)OC1=O; 25.1; 25.9
CC(=O)NC1CC(C(F)(F)F)OC1=O: CC(=O)NC1=C(O)OC(C(F)(F)F)C1; 19.1; 19.7
CC(=O)NC1CC(C(N)=O)OC1=O: CC(O)=NC1=C(O)OC(=C(N)O)C1; 61.0; 61.0
CC(=O)NC1CC(C(N)=O)OC1=O: C=C(O)NC1=C(O)OC(C(N)=O)C1; 48.4; 49.1
CC(=O)NC1CC(C(N)=O)OC1=O: CC(=O)NC1CC(C(=N)O)OC1=O; 12.4; 12.7
CC(=O)NC1CC(C(N)=O)OC1=O: C=C(O)NC1CC(C(N)=O)OC1=O; 24.5; 25.4
CC(=O)NC1CC(C2CC2)OC1=O: C=C(O)NC1CC(C2CC2)OC1=O; 25.0; 25.9
CC(=O)NC1CC(C2CC2)OC1=O: CC(O)=NC1CC(C2CC2)OC1=O; 10.8; 12.2
CC(=O)NC1CC(C2CC2)OC1=O: C=C(O)NC1=C(O)OC(C2CC2)C1; 51.2; 51.2
CC(=O)NC1CC(C2CC2)OC1=O: CC(=O)NC1=C(O)OC(C2CC2)C1; 21.0; 21.8
CC(=O)NC1CC(C=O)OC1=O: CC(=O)NC1=C(O)OC(=CO)C1; 24.3; 24.3
CC(=O)NC1CC(C=O)OC1=O: CC(O)=NC1CC(C=O)OC1=O; 10.3; 10.8
CC(=O)NC1CC(C=O)OC1=O: CC(=O)NC1=C(O)OC(C=O)C1; 18.0; 17.9
CC(=O)NC1CC(C=O)OC1=O: CC(O)=NC1CC(=CO)OC1=O; 17.5; 17.3